C46 fullerenes with a closed shell (machine-learned potential, ±0.17 eV), computed

cage,pairs of pentagons that share an edge,roundness (shortest over longest axis),energy above the lowest C46 cage with a closed shell (eV)
C46 no. 57,11,0.71,4.31
C46 no. 92,10,0.83,1.90
C46 no. 28,12,0.74,4.09
C46 no. 46,10,0.69,2.47
C46 no. 98,9,0.76,1.37
C46 no. 50,11,0.73,2.54
C46 no. 7,14,0.64,4.75
C46 no. 29,11,0.73,3.25
C46 no. 104,9,0.81,1.64
C46 no. 114,8,0.88,0.34
C46 no. 67,9,0.80,0.76
C46 no. 100,9,0.76,1.33

* * *

Isomers of C40 with a closed shell (±4 kcal/mol)

cage        pairs of pentagons that share an edge  roundness (shortest over longest axis)  energy above the lowest C40 cage with a closed shell (kcal/mol)
C40 no. 38  10                                     0.91                                    0.0
C40 no. 28  12                                     0.74                                    50.9
C40 no. 15  12                                     0.75                                    51.0
C40 no. 17  13                                     0.78                                    55.5
C40 no. 13  13                                     0.70                                    63.2
C40 no. 20  12                                     0.74                                    63.5
C40 no. 2   16                                     0.61                                    121.8
C40 no. 3   18                                     0.58                                    156.1